**Tautomeric equilibria, computed (isolated molecules, 298.15 K, machine-learned potential, ±3 kJ/mol)**

tautomer A: tautomer B | ΔH (A to B) (kJ/mol) | ΔG (A to B) (kJ/mol) | B at equilibrium (%)
- CC(C)(C)c1cccc2ccc(S)cc12: CC(C)(C)c1cccc2c1CC(=S)C=C2 | 66 | 68 | <1